Isomers, computed (isolated molecules, 298.15 K, machine-learned potential, ±0.01 eV)

C11H11NO:

isomer,enthalpy above the lowest of these (eV)
N#C[C@H]1CC[C@H]1Oc1ccccc1,0.104
N#C[C@H]1CC[C@@H]1Oc1ccccc1,0.000

C10H15FO2:

isomer,enthalpy above the lowest of these (eV)
C=C[C@@H](CC(=O)O)C[C@H](C=C)CF,0.005
C=C[C@H](CF)C[C@H](C=C)CC(=O)O,0.000